Conformers (computed, gas phase, atoms numbered as in the SMILES, hydrogens last, from a machine-learned potential, ±0.1 kcal/mol)

C=C[C@@H]1NC[C@@H]2[C@H](CCN[C@@H]2OCC)[C@@H]1/C(C)=N/O

conformer,shape,ΔE (kcal/mol)
1,C1-C2-C3-N4 -121°; N10-C11-O12-C13 66°; C11-O12-C13-C14 179°; C7-C15-C16-C17 -70°; C16-N18-O19-H44 -178°; C2 on C3 equatorial; C11 on C6 equatorial; C8 on C7 equatorial; C16 on C15 axial; C5 on C6 equatorial; C15 on C7 equatorial; O12 on C11 axial,0.00
2,C1-C2-C3-N4 7°; N10-C11-O12-C13 65°; C11-O12-C13-C14 -105°; C7-C15-C16-C17 -72°; C16-N18-O19-H44 -178°; C2 on C3 equatorial; C11 on C6 equatorial; C8 on C7 equatorial; C16 on C15 axial; C5 on C6 equatorial; C15 on C7 equatorial; O12 on C11 axial,1.08
3,C1-C2-C3-N4 14°; N10-C11-O12-C13 65°; C11-O12-C13-C14 177°; C7-C15-C16-C17 143°; C16-N18-O19-H44 178°; C2 on C3 equatorial; C11 on C6 equatorial; C8 on C7 equatorial; C16 on C15 axial; C5 on C6 equatorial; C15 on C7 equatorial; O12 on C11 axial,1.98
4,C1-C2-C3-N4 -125°; N10-C11-O12-C13 66°; C11-O12-C13-C14 81°; C7-C15-C16-C17 145°; C16-N18-O19-H44 178°; C2 on C3 equatorial; C11 on C6 equatorial; C8 on C7 equatorial; C16 on C15 axial; C5 on C6 equatorial; C15 on C7 equatorial; O12 on C11 axial,2.83
5,C1-C2-C3-N4 13°; N10-C11-O12-C13 65°; C11-O12-C13-C14 80°; C7-C15-C16-C17 145°; C16-N18-O19-H44 179°; C2 on C3 equatorial; C11 on C6 equatorial; C8 on C7 equatorial; C16 on C15 axial; C5 on C6 equatorial; C15 on C7 equatorial; O12 on C11 axial,3.00

C=CN(C)COc1ccccc1

conformer,shape,ΔE (kcal/mol)
1,C1-C2-N3-C4 -10°; C2-N3-C5-O6 77°; N3-C5-O6-C7 178°; C5-O6-C7-C8 -178°,0.00
2,C1-C2-N3-C4 8°; C2-N3-C5-O6 -85°; N3-C5-O6-C7 73°; C5-O6-C7-C8 67°,0.72
3,C1-C2-N3-C4 -5°; C2-N3-C5-O6 67°; N3-C5-O6-C7 65°; C5-O6-C7-C8 70°,0.86
4,C1-C2-N3-C4 146°; C2-N3-C5-O6 75°; N3-C5-O6-C7 177°; C5-O6-C7-C8 3°,1.47

CO[C@@](O)(CB(O)O)CC(C)=O

conformer,shape,ΔE (kcal/mol)
1,C1-O2-C3-O4 51°; O2-C3-O4-H16 80°; O2-C3-C5-B6 -178°; C3-C5-B6-O7 102°; C5-B6-O7-H19 -179°; hydrogen bond O8-H···O12 1.86 Å,0.00
2,C1-O2-C3-O4 -177°; O2-C3-O4-H16 37°; O2-C3-C5-B6 -169°; C3-C5-B6-O7 33°; C5-B6-O7-H19 -1°; hydrogen bond O7-H···O4 1.95 Å,3.34
3,C1-O2-C3-O4 63°; O2-C3-O4-H16 52°; O2-C3-C5-B6 -164°; C3-C5-B6-O7 21°; C5-B6-O7-H19 -4°; hydrogen bond O7-H···O4 2.02 Å,4.94
4,C1-O2-C3-O4 -64°; O2-C3-O4-H16 -62°; O2-C3-C5-B6 161°; C3-C5-B6-O7 21°; C5-B6-O7-H19 180°,7.51
5,C1-O2-C3-O4 63°; O2-C3-O4-H16 61°; O2-C3-C5-B6 53°; C3-C5-B6-O7 56°; C5-B6-O7-H19 -179°,9.97